Bond dissociation enthalpies, computed (isolated molecules, 298.15 K, some bonds left out, from a machine-learned potential, ±0.6 kcal/mol)

**CCC1(F)CCCCC(B(O)O)NC1**

bond: radicals formed | bond dissociation enthalpy (kcal/mol)
C-C: [CH3] + [CH2]C1(F)CCCCC(B(O)O)NC1 | 90.4
C-C: [CH2]C + OB(O)C1CCCC[C](F)CN1 | 87.9
C-F: CC[C]1CCCCC(B(O)O)NC1 + [F] | 114.2
C-B: CCC1(F)CCCC[CH]NC1 + O[B]O | 91.4
B-O: CCC1(F)CCCCC([B]O)NC1 + [OH] | 149.8
C-H: [CH2]CC1(F)CCCCC(B(O)O)NC1 + [H] | 100.7
C-H: C[CH]C1(F)CCCCC(B(O)O)NC1 + [H] | 99.4
C-H: CCC1(F)[CH]CCCC(B(O)O)NC1 + [H] | 98.5
C-H: CCC1(F)C[CH]CCC(B(O)O)NC1 + [H] | 95.7
C-H: CCC1(F)CC[CH]CC(B(O)O)NC1 + [H] | 93.8
C-H: CCC1(F)CCC[CH]C(B(O)O)NC1 + [H] | 97.5
C-H: CCC1(F)CCCC[C](B(O)O)NC1 + [H] | 84.9
O-H: CCC1(F)CCCCC(B([O])O)NC1 + [H] | 101.4
N-H: CCC1(F)CCCCC(B(O)O)[N]C1 + [H] | 90.2
C-H: CCC1(F)[CH]NC(B(O)O)CCCC1 + [H] | 95.7

**CC(CF)OC(=O)CN(C)C**

C-C: [CH3] + CN(C)CC(=O)O[CH]CF | 89.3
C-C: C[CH]OC(=O)CN(C)C + [CH2]F | 89.9
C-F: [CH2]C(C)OC(=O)CN(C)C + [F] | 112.3
C-O: CC([O])CF + CN(C)C[C]=O | 98.6
C-C: CC(CF)O[C]=O + [CH2]N(C)C | 83.8
C-N: [CH2]C(=O)OC(C)CF + C[N]C | 74.5
C-N: C[N]CC(=O)OC(C)CF + [CH3] | 79.8
C-H: [CH2]C(CF)OC(=O)CN(C)C + [H] | 103.1
C-H: C[C](CF)OC(=O)CN(C)C + [H] | 98.8
C-H: CC([CH]F)OC(=O)CN(C)C + [H] | 100.0
C-H: CC(CF)OC(=O)[CH]N(C)C + [H] | 81.0
C-H: [CH2]N(C)CC(=O)OC(C)CF + [H] | 93.2

**C#CCC(C)=NC**

C-C: [C]#C + [CH2]C(C)=NC | 113.8
C-C: C#C[CH2] + C[C]=NC | 74.9
C-C: C#CC[C]=NC + [CH3] | 89.2
C-N: C#CCC(C)=[N] + [CH3] | 72.7
C-H: [C]#CCC(C)=NC + [H] | 133.3
C-H: C#C[CH]C(C)=NC + [H] | 80.9
C-H: C#CCC([CH2])=NC + [H] | 91.7
C-H: C#CCC(C)=N[CH2] + [H] | 87.8

**C=CC(Br)OC(=O)CCc1ccccc1**

C-C: [CH]=C + O=C(CCc1ccccc1)O[CH]Br | 101.4
C-Br: C=C[CH]OC(=O)CCc1ccccc1 + [Br] | 54.1
C-O: C=C[CH]Br + [O]C(=O)CCc1ccccc1 | 74.1
C-O: C=CC([O])Br + O=[C]CCc1ccccc1 | 98.2
C-C: C=CC(Br)O[C]=O + [CH2]Cc1ccccc1 | 95.9
C-C: [CH2]C(=O)OC(Br)C=C + [CH2]c1ccccc1 | 74.5
C-C: [CH2]CC(=O)OC(Br)C=C + [c]1ccccc1 | 103.2
C-H: [CH]=CC(Br)OC(=O)CCc1ccccc1 + [H] | 111.6
C-H: C=[C]C(Br)OC(=O)CCc1ccccc1 + [H] | 109.3
C-H: C=C[C](Br)OC(=O)CCc1ccccc1 + [H] | 86.9
C-H: C=CC(Br)OC(=O)[CH]Cc1ccccc1 + [H] | 94.7
C-H: C=CC(Br)OC(=O)C[CH]c1ccccc1 + [H] | 88.5
C-H: C=CC(Br)OC(=O)CCc1[c]cccc1 + [H] | 111.9
C-H: C=CC(Br)OC(=O)CCc1c[c]ccc1 + [H] | 112.5
C-H: C=CC(Br)OC(=O)CCc1cc[c]cc1 + [H] | 112.9

**CC(=O)NC(O)C(=O)OCBr**

C-C: [CH3] + O=[C]NC(O)C(=O)OCBr | 90.9
C-N: C[C]=O + [NH]C(O)C(=O)OCBr | 97.7
C-N: CC([NH])=O + O=C([CH]O)OCBr | 83.0
C-O: CC(=O)N[CH]C(=O)OCBr + [OH] | 81.0
C-C: CC(=O)N[CH]O + O=[C]OCBr | 85.7
C-O: CC(=O)NC(O)[C]=O + [O]CBr | 97.7
C-O: CC(=O)NC(O)C([O])=O + [CH2]Br | 88.1
C-Br: [CH2]OC(=O)C(O)NC(C)=O + [Br] | 67.9
C-H: [CH2]C(=O)NC(O)C(=O)OCBr + [H] | 99.0
N-H: CC(=O)[N]C(O)C(=O)OCBr + [H] | 110.5
C-H: CC(=O)N[C](O)C(=O)OCBr + [H] | 78.4
O-H: CC(=O)NC([O])C(=O)OCBr + [H] | 110.1
C-H: CC(=O)NC(O)C(=O)O[CH]Br + [H] | 100.2

**OC(c1ccc2ncncc2c1)c1cncc2c1SCC2**

C-O: [OH] + [CH](c1ccc2ncncc2c1)c1cncc2c1SCC2 | 77.4
C-C: O[CH]c1cncc2c1SCC2 + [c]1ccc2ncncc2c1 | 88.8
C-C: O[CH]c1ccc2ncncc2c1 + [c]1cncc2c1SCC2 | 88.5
O-H: [O]C(c1ccc2ncncc2c1)c1cncc2c1SCC2 + [H] | 107.1
C-H: O[C](c1ccc2ncncc2c1)c1cncc2c1SCC2 + [H] | 78.8
C-H: OC(c1[c]cc2ncncc2c1)c1cncc2c1SCC2 + [H] | 112.2
C-H: OC(c1c[c]c2ncncc2c1)c1cncc2c1SCC2 + [H] | 115.0
C-H: OC(c1ccc2n[c]ncc2c1)c1cncc2c1SCC2 + [H] | 108.5
C-H: OC(c1ccc2ncn[c]c2c1)c1cncc2c1SCC2 + [H] | 105.4
C-H: OC(c1[c]c2cncnc2cc1)c1cncc2c1SCC2 + [H] | 112.9
C-H: OC(c1ccc2ncncc2c1)c1[c]ncc2c1SCC2 + [H] | 107.1
C-H: OC(c1ccc2ncncc2c1)c1cn[c]c2c1SCC2 + [H] | 107.2
C-H: OC(c1ccc2ncncc2c1)c1cncc2c1S[CH]C2 + [H] | 92.4
C-H: OC(c1ccc2ncncc2c1)c1cncc2c1SC[CH]2 + [H] | 85.8

**CS(=O)(=O)OC1CCCC1C1CC1**

C-S: [CH3] + O=[S](=O)OC1CCCC1C1CC1 | 78.2
O-S: C[S](=O)=O + [O]C1CCCC1C1CC1 | 81.4
C-O: CS([O])(=O)=O + [CH]1CCCC1C1CC1 | 88.4
C-C: CS(=O)(=O)OC1[CH]CCC1 + [CH]1CC1 | 96.7
C-H: [CH2]S(=O)(=O)OC1CCCC1C1CC1 + [H] | 104.4
C-H: CS(=O)(=O)O[C]1CCCC1C1CC1 + [H] | 98.6
C-H: CS(=O)(=O)OC1[CH]CCC1C1CC1 + [H] | 97.3
C-H: CS(=O)(=O)OC1C[CH]CC1C1CC1 + [H] | 96.9
C-H: CS(=O)(=O)OC1CC[CH]C1C1CC1 + [H] | 97.2
C-H: CS(=O)(=O)OC1CCC[C]1C1CC1 + [H] | 93.0
C-H: CS(=O)(=O)OC1CCCC1[C]1CC1 + [H] | 106.4
C-H: CS(=O)(=O)OC1CCCC1C1[CH]C1 + [H] | 109.0

**CP(C)COc1ncc(COc2snc(C=O)c2F)nc1Cl**

C-P: [CH3] + C[P]COc1ncc(COc2snc(C=O)c2F)nc1Cl | 76.6
C-P: C[P]C + [CH2]Oc1ncc(COc2snc(C=O)c2F)nc1Cl | 72.4
C-O: [CH2]P(C)C + [O]c1ncc(COc2snc(C=O)c2F)nc1Cl | 69.5
C-O: CP(C)C[O] + O=Cc1nsc(OCc2cn[c]c(Cl)n2)c1F | 99.0
C-C: CP(C)COc1nc[c]nc1Cl + [CH2]Oc1snc(C=O)c1F | 101.4
C-O: [CH2]c1cnc(OCP(C)C)c(Cl)n1 + [O]c1snc(C=O)c1F | 47.2
C-O: CP(C)COc1ncc(C[O])nc1Cl + O=Cc1ns[c]c1F | 102.6
C-C: CP(C)COc1ncc(COc2sn[c]c2F)nc1Cl + [CH]=O | 95.2
C-F: CP(C)COc1ncc(COc2[c]c(C=O)ns2)nc1Cl + [F] | 120.6
C-Cl: CP(C)COc1[c]nc(COc2snc(C=O)c2F)cn1 + [Cl] | 91.9
C-H: [CH2]P(C)COc1ncc(COc2snc(C=O)c2F)nc1Cl + [H] | 98.5
C-H: CP(C)[CH]Oc1ncc(COc2snc(C=O)c2F)nc1Cl + [H] | 96.3
C-H: CP(C)COc1n[c]c(COc2snc(C=O)c2F)nc1Cl + [H] | 109.8
C-H: CP(C)COc1ncc([CH]Oc2snc(C=O)c2F)nc1Cl + [H] | 88.0
C-H: CP(C)COc1ncc(COc2snc([C]=O)c2F)nc1Cl + [H] | 92.5